Computed vibrations of C=C(COC)CO/C=C/CC, C9H16O2 (isolated molecules, harmonic):

Vibrational wavenumbers, cm⁻¹: 28, 48, 62, 92, 101, 123, 158, 180, 212, 255, 262, 303, 354, 402, 419, 425, 476, 595, 645, 740, 784, 819, 880, 932, 941, 950, 960, 995, 999, 1031, 1057, 1071, 1097, 1143, 1162, 1187, 1222, 1235, 1270, 1283, 1292, 1315, 1319, 1360, 1385, 1387, 1413, 1434, 1452, 1479, 1492, 1495, 1500, 1505, 1506, 1513, 1519, 1704, 1717, 2993, 3000, 3007, 3028, 3036, 3036, 3061, 3070, 3082, 3112, 3119, 3143, 3152, 3180, 3191, 3252
Zero-point energy: 148.9 kcal/mol
Entropy at 298.15 K (vibrations below 60 cm^-1 counted as 60): 482.1 J/(mol K)
Rotational constants (GHz): 2.014, 0.417, 0.378